## Conformers, calculated (gas phase, atoms numbered as in the SMILES, hydrogens last, ±0.004 eV)

### C#CCCBc1ccccc1

| conformer | shape | relative energy (eV) |
| --- | --- | --- |
| 1 | C2-C3-C4-B5 64°; C3-C4-B5-C6 -152°; C4-B5-C6-C7 -175° | 0.000 |
| 2 | C2-C3-C4-B5 -64°; C3-C4-B5-C6 156°; C4-B5-C6-C7 175° | 0.000 |
| 3 | C2-C3-C4-B5 -62°; C3-C4-B5-C6 155°; C4-B5-C6-C7 178° | 0.000 |
| 4 | C2-C3-C4-B5 180°; C3-C4-B5-C6 180°; C4-B5-C6-C7 -180° | 0.005 |
| 5 | C2-C3-C4-B5 -175°; C3-C4-B5-C6 -165°; C4-B5-C6-C7 -176° | 0.006 |

### C#Cc1ccc(S(C)(=O)=O)cc1C(C)=O

| conformer | shape | relative energy (eV) |
| --- | --- | --- |
| 1 | C5-C6-S7-C8 -96°; C11-C12-C13-C14 151° | 0.000 |
| 2 | C5-C6-S7-C8 97°; C11-C12-C13-C14 162° | 0.019 |
| 3 | C5-C6-S7-C8 92°; C11-C12-C13-C14 -128° | 0.023 |
| 4 | C5-C6-S7-C8 -87°; C11-C12-C13-C14 -18° | 0.038 |